## Binding of pairs of molecules (calculated, isolated molecules, best geometry found, against the relaxed molecules far apart, ±0.1 kcal/mol)

pair,energy gained on contact (kcal/mol),closest contact
[SiH4] with hydrogen ([H][H]),0.4,H···H 3.10 Å
ethane (CC) with urea (NC(N)=O),2.0,H···H 2.26 Å
C[C@@H]([SiH3])Br with pyrrole (c1cc[nH]c1),6.2,H···C 2.52 Å
CC(=O)/N=C/N with dimethyl sulfide (CSC),6.5,H···H 2.37 Å